## Computed electron affinities of radicals (isolated molecules, 298.15 K, ±0.4 kcal/mol)

radical: anion, electron affinity (kcal/mol)
- CP(C)C[NH]: CP(C)C[NH-], 25.1